# Reaction enthalpies from bond strengths, computed (gas phase, 298.15 K, bond dissociation enthalpies in kcal/mol, machine-learned potential, ±0.6 kcal/mol)

COC(=O)c1nc(OC(C)=O)cs1 + Br → CC(=O)Oc1csc(Br)n1 + COC=O; broken C-C in COC(=O)c1nc(OC(C)=O)cs1 104.5, Br-H in Br 87.2; formed C-Br in CC(=O)Oc1csc(Br)n1 78.8, C-H in COC=O 99.4; ΔH 191.7 - 178.2 = 13.5 kcal/mol

COC(=O)c1nccs1 + OO → O=C(O)c1nccs1 + COO; broken C-O in COC(=O)c1nccs1 99.8, O-O in OO 50.1; formed C-O in O=C(O)c1nccs1 110.4, O-O in COO 44.1; ΔH 149.9 - 154.5 = -4.6 kcal/mol

COc1csc(C(F)(F)F)n1 + OO → OC(F)(F)F + COc1csc(O)n1; broken C-C in COc1csc(C(F)(F)F)n1 105.6, O-O in OO 50.1; formed C-O in OC(F)(F)F 114.6, C-O in COc1csc(O)n1 113.4; ΔH 155.7 - 228.0 = -72.3 kcal/mol